# Conformers, calculated (isolated molecules, atoms numbered as in the SMILES, hydrogens last, from a machine-learned potential, ±0.1 kcal/mol)

## O=C(c1snnc1F)[C@H](Cl)[N+](=O)[O-]

conformer,shape,ΔE (kcal/mol)
1,O1-C2-C3-S4 3°; O1-C2-C9-Cl10 -112°; C2-C9-N11-O12 156°,0.00
2,O1-C2-C3-S4 -6°; O1-C2-C9-Cl10 104°; C2-C9-N11-O12 102°,0.08
3,O1-C2-C3-S4 2°; O1-C2-C9-Cl10 5°; C2-C9-N11-O12 -164°,1.35
4,O1-C2-C3-S4 -176°; O1-C2-C9-Cl10 112°; C2-C9-N11-O12 96°,2.43

## O=C(n1ccc(OC(F)(F)F)n1)n1nnnc1Cl

conformer,shape,ΔE (kcal/mol)
1,O1-C2-N3-C4 -10°; C5-C6-O7-C8 -179°; C6-O7-C8-F9 -62°; O1-C2-N13-N14 -50°,0.00
2,O1-C2-N3-C4 -9°; C5-C6-O7-C8 -1°; C6-O7-C8-F9 60°; O1-C2-N13-N14 -51°,0.80
3,O1-C2-N3-C4 -12°; C5-C6-O7-C8 -3°; C6-O7-C8-F9 62°; O1-C2-N13-N14 132°,0.80
4,O1-C2-N3-C4 164°; C5-C6-O7-C8 -176°; C6-O7-C8-F9 -62°; O1-C2-N13-N14 140°,1.37
5,O1-C2-N3-C4 -163°; C5-C6-O7-C8 -12°; C6-O7-C8-F9 -177°; O1-C2-N13-N14 -142°,1.90

## O=C(n1ccnc1)[C@](O)(Cl)NC[C@H]1CCC[C@H](B(O)O)C[C@@H]1Cl

conformer,shape,ΔE (kcal/mol)
1,O1-C2-N3-C4 -175°; O1-C2-C8-O9 -142°; C2-C8-O9-H27 99°; C2-C8-N11-C12 163°; C8-N11-C12-C13 162°,0.00
2,O1-C2-N3-C4 -161°; O1-C2-C8-O9 -138°; C2-C8-O9-H27 -65°; C2-C8-N11-C12 172°; C8-N11-C12-C13 167°,2.20
3,O1-C2-N3-C4 3°; O1-C2-C8-O9 126°; C2-C8-O9-H27 -78°; C2-C8-N11-C12 63°; C8-N11-C12-C13 -161°,3.65
4,O1-C2-N3-C4 4°; O1-C2-C8-O9 136°; C2-C8-O9-H27 -180°; C2-C8-N11-C12 51°; C8-N11-C12-C13 158°,4.77
5,O1-C2-N3-C4 12°; O1-C2-C8-O9 130°; C2-C8-O9-H27 177°; C2-C8-N11-C12 57°; C8-N11-C12-C13 -159°,9.77

## O=C(n1ncc2ccccc21)[C@]12CCCCC[C@H]1CNCS2

conformer,shape,ΔE (kcal/mol)
1,O1-C2-N3-N4 -176°; O1-C2-C12-C13 120°; C2 on C12 axial; C13 on C12 equatorial; C17 on C18 axial,0.00
2,O1-C2-N3-N4 -178°; O1-C2-C12-C13 -2°; C2 on C12 equatorial; C13 on C12 axial; C17 on C18 equatorial,0.67
3,O1-C2-N3-N4 176°; O1-C2-C12-C13 -112°; C2 on C12 axial; C13 on C12 equatorial; C17 on C18 axial,1.65
4,O1-C2-N3-N4 -170°; O1-C2-C12-C13 -9°,3.38

## O=C(n1ncc2ccccc21)[C@]12CCCCC[C@@H]1CNCS2

conformer,shape,ΔE (kcal/mol)
1,O1-C2-N3-N4 -178°; O1-C2-C12-C13 130°; C2 on C12 axial; C13 on C12 equatorial; C17 on C18 equatorial,0.00
2,O1-C2-N3-N4 178°; O1-C2-C12-C13 131°,1.37
3,O1-C2-N3-N4 -165°; O1-C2-C12-C13 107°,4.35
4,O1-C2-N3-N4 -180°; O1-C2-C12-C13 130°; C2 on C12 axial; C13 on C12 equatorial; C17 on C18 equatorial,4.40
5,O1-C2-N3-N4 179°; O1-C2-C12-C13 -10°; C2 on C12 axial; C13 on C12 equatorial; C17 on C18 equatorial,4.83

## O=C(n1ncnn1)[C@]12CCCC[C@H]1N[C@](F)(OC(F)(F)F)CC2

conformer,shape,ΔE (kcal/mol)
1,O1-C2-N3-N4 9°; O1-C2-C8-C9 -5°; N14-C15-O17-C18 74°; C15-O17-C18-F19 -37°,0.00
2,O1-C2-N3-N4 167°; O1-C2-C8-C9 124°; N14-C15-O17-C18 -171°; C15-O17-C18-F19 -163°,0.02
3,O1-C2-N3-N4 9°; O1-C2-C8-C9 -5°; N14-C15-O17-C18 -171°; C15-O17-C18-F19 -164°,0.06
4,O1-C2-N3-N4 7°; O1-C2-C8-C9 -5°; N14-C15-O17-C18 -168°; C15-O17-C18-F19 77°,0.57
5,O1-C2-N3-N4 -7°; O1-C2-C8-C9 124°; N14-C15-O17-C18 -168°; C15-O17-C18-F19 -166°,0.85